Computed positions (Å) and forces (eV/Å, ±0.009), distorted molecules. Atoms in the order of the SMILES, hydrogens last

## CS/C=C\C(=O)Cc1ccc(F)cc1

Energy above the relaxed shape: 0.344 eV

Positions:
C1 0.887 -0.662 -3.778
S2 0.102 -0.389 -2.110
C3 0.612 -1.873 -1.377
C4 0.247 -2.398 -0.233
C5 -0.756 -2.003 0.773
O6 -0.987 -2.692 1.741
C7 -1.565 -0.718 0.594
C8 -0.792 0.498 1.049
C9 -0.841 1.700 0.375
C10 -0.134 2.822 0.812
C11 0.643 2.682 1.995
F12 1.299 3.790 2.402
C13 0.683 1.560 2.712
C14 0.011 0.410 2.225
H15 0.671 0.227 -4.318
H16 0.456 -1.548 -4.285
H17 1.943 -0.744 -3.608
H18 1.386 -2.378 -1.955
H19 0.728 -3.362 0.080
H20 -1.869 -0.585 -0.447
H21 -2.462 -0.804 1.189
H22 -1.433 1.757 -0.533
H23 -0.182 3.749 0.280
H24 1.258 1.491 3.619
H25 0.002 -0.473 2.791

Forces:
C1 -0.915 -0.700 1.095
S2 0.275 -0.109 -1.086
C3 0.737 0.751 -1.585
C4 0.052 -2.332 2.460
C5 -0.803 1.032 -0.592
O6 0.310 -0.532 0.335
C7 0.363 0.152 -0.334
C8 1.169 -0.779 1.576
C9 0.090 0.850 -0.458
C10 0.352 -1.199 1.059
C11 -1.022 2.582 -2.338
F12 0.071 -0.241 0.155
C13 -0.064 -2.784 0.604
C14 -0.833 2.070 -1.272
H15 -0.133 0.624 -0.562
H16 0.305 0.571 0.389
H17 0.445 -0.165 -0.137
H18 -0.211 0.018 0.136
H19 -0.374 0.991 -0.438
H20 0.043 -0.059 -0.007
H21 -0.250 -0.221 0.222
H22 0.037 0.118 0.097
H23 0.108 0.331 -0.070
H24 0.090 0.108 0.127
H25 0.156 -1.077 0.624

## C#CC/C=C/CP(C)(C)=O

Energy above the relaxed shape: 1.621 eV

Positions:
C1 -0.857 -3.623 0.767
C2 -1.171 -2.558 1.368
C3 -1.559 -1.394 2.040
C4 -0.725 -0.233 1.630
C5 0.363 -0.218 0.906
C6 1.136 0.981 0.662
P7 1.067 1.619 -1.169
C8 -0.673 1.993 -1.331
C9 1.313 0.057 -2.146
O10 1.984 2.708 -1.388
H11 -0.469 -4.561 0.300
H12 -1.634 -1.538 3.068
H13 -2.592 -1.136 1.745
H14 -1.093 0.731 2.152
H15 0.678 -1.196 0.478
H16 2.337 0.773 0.706
H17 1.030 1.884 1.221
H18 -0.923 2.824 -0.587
H19 -0.864 2.201 -2.327
H20 -1.392 1.136 -0.999
H21 0.618 -0.644 -1.889
H22 1.122 0.330 -3.105
H23 2.283 -0.245 -1.971

Forces:
C1 -0.390 2.551 1.578
C2 1.588 -6.482 -3.151
C3 -1.311 1.694 -1.762
C4 -1.749 2.363 2.765
C5 0.553 -1.360 -0.382
C6 4.411 0.346 -3.068
P7 -1.458 -3.584 2.492
C8 -1.475 -0.837 3.365
C9 -0.109 3.072 2.077
O10 1.291 1.569 -0.697
H11 -0.719 1.565 0.713
H12 0.319 -0.110 1.908
H13 0.119 -0.187 0.015
H14 0.786 -1.368 -1.035
H15 0.009 0.945 0.209
H16 -2.686 0.257 0.063
H17 -0.689 0.299 0.831
H18 0.393 -0.743 -1.427
H19 -0.686 0.913 -1.848
H20 1.593 1.149 -0.637
H21 -1.734 -1.905 0.996
H22 -0.083 0.647 -3.080
H23 2.030 -0.794 0.072